# Calculated conformers of COC(=O)C[C@@H](C)CN(C)C (gas phase, atoms numbered as in the SMILES, hydrogens last, ±0.1 kcal/mol)

conformer	shape	ΔE (kcal/mol)
1	C1-O2-C3-O4 4°; O2-C3-C5-C6 135°; C3-C5-C6-C7 166°; C5-C6-C8-N9 57°; C6-C8-N9-C10 76°	0.00
2	C1-O2-C3-O4 1°; O2-C3-C5-C6 -160°; C3-C5-C6-C7 69°; C5-C6-C8-N9 56°; C6-C8-N9-C10 68°	0.75
3	C1-O2-C3-O4 -8°; O2-C3-C5-C6 -58°; C3-C5-C6-C7 179°; C5-C6-C8-N9 66°; C6-C8-N9-C10 -158°	0.86
4	C1-O2-C3-O4 0°; O2-C3-C5-C6 70°; C3-C5-C6-C7 64°; C5-C6-C8-N9 56°; C6-C8-N9-C10 -171°	1.37
5	C1-O2-C3-O4 0°; O2-C3-C5-C6 161°; C3-C5-C6-C7 166°; C5-C6-C8-N9 178°; C6-C8-N9-C10 -69°	1.64